Enthalpies of isomers (computed, isolated molecules, 298.15 K):

**C16H20N4O2SSi (±4 kJ/mol)**

isomer: enthalpy above the lowest of these (kJ/mol)
C=CC[Si](C)(C)c1ccnc(NC(=O)Nc2ncsc2C(C)=O)c1: 0
C[C@H](N)[Si@](C)(C/C=N\O)c1cc(Cc2ccsc2)c2cnoc2n1: 350

**C11H15BrN2 (±3 kJ/mol)**

Cc1cncc2c1[C@H](C)[C@@H](N)[C@@H](Br)C2: 0
BrN1CCN(Cc2ccccc2)CC1: 162

**C5H11ClOSi (±0.8 kJ/mol)**

C[Si](C)(C)O/C=C\Cl: 0
C[Si](C)(C)O/C=C/Cl: 5